Torsional profiles, computed (gas phase, the rest relaxed at each angle, atoms numbered as in the SMILES, hydrogens last, ±0.4 kJ/mol)

Sc1c[nH]c2ccccc12:

H11-S1-C2-C3 angle (degrees): energy (kJ/mol)
- -150: 5
- -120: 0
- -90: 1
- -60: 5
- -30: 9
- 0: 10
- 30: 9
- 60: 5
- 90: 1
- 120: 0
- 150: 5
- 180: 9

ClCC1=CCC1:

Cl1-C2-C3-C4 angle (degrees): energy (kJ/mol)
- -150: 4
- -120: 0
- -90: 4
- -60: 10
- -30: 5
- 0: 1
- 30: 5
- 60: 10
- 90: 4
- 120: 0
- 150: 4
- 180: 9

CC(=O)/C=C/c1ccccc1:

C1-C2-C4-C5 angle (degrees): energy (kJ/mol)
- -150: 5
- -120: 17
- -90: 28
- -60: 17
- -30: 5
- 0: 0
- 30: 5
- 60: 17
- 90: 28
- 120: 17
- 150: 5
- 180: 1

C[S@@](=O)CC=C=O:

S2-C4-C5-C6 angle (degrees): energy (kJ/mol)
- -150: 5
- -120: 0
- -90: 2
- -60: 9
- -30: 13
- 0: 12
- 30: 6
- 60: 1
- 90: 0
- 120: 4
- 150: 11
- 180: 13

ClCc1ccco1:

Cl1-C2-C3-C4 angle (degrees): energy (kJ/mol)
- -150: 9
- -120: 1
- -90: 1
- -60: 6
- -30: 6
- 0: 4
- 30: 6
- 60: 6
- 90: 1
- 120: 1
- 150: 9
- 180: 18